Computed electron affinities of radicals (gas phase, 298.15 K, machine-learned potential, ±0.6 kcal/mol):

radical: anion | electron affinity (kcal/mol)
N#Cc1ccc(C(=O)[CH]C(=O)O)cc1: N#Cc1ccc(C(=O)[CH-]C(=O)O)cc1 | 87.7
N#Cc1ccc(C(=O)CC([O])=O)cc1: N#Cc1ccc(C(=O)CC(=O)[O-])cc1 | 97.3
[NH]C(O)(CC1CCC1)C1CO1: [NH-]C(O)(CC1CCC1)C1CO1 | 39.2
NC([O])(CC1CCC1)C1CO1: NC([O-])(CC1CCC1)C1CO1 | 57.1
[CH2]S(=O)C(C)=[N+]=[N-]: [CH2-]S(=O)C(C)=[N+]=[N-] | 47.3
Cc1ccc(C([NH])=O)cc1: Cc1ccc(C([NH-])=O)cc1 | 68.9
CCN1CCC([N+](=O)[O-])[CH]C1=O: CCN1CCC([N+](=O)[O-])[CH-]C1=O | 53.5
[O]C(=O)N(CO)C(F)F: O=C([O-])N(CO)C(F)F | 101.2
CC(C)c1cc2cccc([O])c2[nH]1: CC(C)c1cc2cccc([O-])c2[nH]1 | 47.0
CC(C)C1=Cc2cccc(O)c2[N]1: CC(C)c1cc2cccc(O)c2[n-]1 | 58.8
[CH2]C(=O)NCNS(=O)(=O)c1cccc(Br)c1: [CH2-]C(=O)NCNS(=O)(=O)c1cccc(Br)c1 | 49.1
CC(=O)[N]CNS(=O)(=O)c1cccc(Br)c1: CC(=O)[N-]CNS(=O)(=O)c1cccc(Br)c1 | 82.6
CC(=O)NC[N]S(=O)(=O)c1cccc(Br)c1: CC(=O)NC[N-]S(=O)(=O)c1cccc(Br)c1 | 84.3